Calculated conformers (isolated molecules, atoms numbered as in the SMILES, hydrogens last, from a machine-learned potential, ±0.1 kcal/mol)

**O=S(=O)(CCO)NCC1CC1**

conformer	shape	ΔE (kcal/mol)
1	O1-S2-C4-C5 -42°; S2-C4-C5-O6 72°; C4-C5-O6-H16 -57°; O1-S2-N7-C8 -151°; S2-N7-C8-C9 84°; hydrogen bond O6-H···O1 2.06 Å	0.00
2	O1-S2-C4-C5 173°; S2-C4-C5-O6 -72°; C4-C5-O6-H16 58°; O1-S2-N7-C8 22°; S2-N7-C8-C9 -175°; hydrogen bond O6-H···O3 2.06 Å	0.18
3	O1-S2-C4-C5 42°; S2-C4-C5-O6 -73°; C4-C5-O6-H16 57°; O1-S2-N7-C8 146°; S2-N7-C8-C9 -103°; hydrogen bond O6-H···O1 2.05 Å	0.73
4	O1-S2-C4-C5 55°; S2-C4-C5-O6 -75°; C4-C5-O6-H16 57°; O1-S2-N7-C8 -178°; S2-N7-C8-C9 166°; hydrogen bond O6-H···O1 2.09 Å	1.14
5	O1-S2-C4-C5 174°; S2-C4-C5-O6 65°; C4-C5-O6-H16 -175°; O1-S2-N7-C8 45°; S2-N7-C8-C9 -168°	1.81

**FC(F)[C@H]1CCC=C[C@@H]1CCl**

conformer	shape	ΔE (kcal/mol)
1	F1-C2-C4-C5 55°; C8-C9-C10-Cl11 -67°	0.00
2	F1-C2-C4-C5 54°; C8-C9-C10-Cl11 61°	0.34
3	F1-C2-C4-C5 -57°; C8-C9-C10-Cl11 67°	0.72
4	F1-C2-C4-C5 55°; C8-C9-C10-Cl11 -64°	1.07
5	F1-C2-C4-C5 57°; C8-C9-C10-Cl11 159°	1.36